Geometry and vibrations, calculated (gas phase, Å, at the energy minimum)

**C=CC/C=C(\O)CCC(C)=O, C9H14O2**

Harmonic vibrations (cm^-1): 23, 39, 62, 69, 111, 120, 144, 205, 229, 270, 342, 386, 416, 453, 488, 550, 599, 652, 665, 691, 773, 790, 815, 883, 925, 926, 942, 967, 989, 1023, 1033, 1075, 1089, 1139, 1194, 1207, 1220, 1256, 1268, 1306, 1322, 1369, 1386, 1403, 1411, 1422, 1452, 1455, 1473, 1478, 1485, 1487, 1689, 1753, 1765, 3029, 3032, 3038, 3047, 3071, 3092, 3111, 3118, 3138, 3151, 3168, 3182, 3232, 3645
Zero-point energy: 561 kJ/mol
Entropy at 298.15 K (vibrations below 60 cm^-1 counted as 60): 471.6 J/(mol K)
Rotational constants (GHz): 3.742, 0.390, 0.374

25
C=CC/C=C(\O)CCC(C)=O C9H14O2
C 1.470 0.200 0.123
H 1.900 0.681 -0.744
H -4.800 -1.427 -0.817
C -4.042 -1.023 -1.480
C 2.400 -0.476 1.087
H -4.492 -0.278 -2.138
H -1.192 -0.878 -1.744
H -1.410 -0.159 1.297
C -2.946 -0.376 -0.681
H 2.874 1.282 2.327
H 5.150 -0.277 0.995
O -3.064 -0.193 0.516
H 5.291 1.221 2.068
H -2.047 0.505 -2.373
H -1.343 1.736 -0.175
C -0.757 0.972 -0.693
H 1.806 -0.975 1.854
O -0.452 -0.275 1.378
C 3.337 0.504 1.729
C 4.662 0.484 1.590
C -1.711 0.038 -1.444
C 0.144 0.282 0.288
H -3.635 -1.809 -2.116
H -0.129 1.482 -1.421
H 2.986 -1.241 0.573

**O=C(CCO)C(=O)COC(F)(F)F, C6H7F3O4**

Harmonic vibrations (cm^-1): 28, 35, 48, 59, 81, 123, 170, 234, 255, 273, 284, 342, 430, 447, 469, 479, 521, 578, 605, 626, 677, 714, 816, 850, 882, 927, 973, 993, 1068, 1101, 1138, 1193, 1198, 1219, 1237, 1266, 1320, 1336, 1398, 1402, 1420, 1428, 1441, 1475, 1513, 1750, 1796, 3033, 3048, 3082, 3090, 3117, 3135, 3826
Zero-point energy: 365 kJ/mol
Entropy at 298.15 K (vibrations below 60 cm^-1 counted as 60): 483.5 J/(mol K)
Rotational constants (GHz): 2.338, 0.312, 0.298

20
O=C(CCO)C(=O)COC(F)(F)F C6H7F3O4
O -1.572 3.481 -0.333
H -0.158 3.224 1.160
F 1.490 -4.585 -0.177
F 1.848 -2.725 0.859
C 0.908 -3.568 0.420
C 0.234 -0.577 -0.499
O 0.065 -2.992 -0.451
H 0.274 2.033 -1.628
H 1.420 1.911 -0.319
F 0.272 -4.021 1.507
H -0.609 -1.755 1.089
C -0.234 3.269 0.071
C 0.354 2.009 -0.538
H 0.331 4.133 -0.269
C -0.341 0.772 -0.056
O -1.324 0.771 0.656
H -1.542 -1.759 -0.394
O 1.212 -0.638 -1.198
H -2.101 2.803 0.096
C -0.530 -1.787 0.003

**NCCOC(=O)NCC(N)=O, C5H11N3O3**

Harmonic vibrations (cm^-1): 32, 49, 51, 87, 146, 152, 218, 266, 280, 300, 362, 388, 400, 425, 479, 537, 562, 661, 692, 756, 791, 810, 875, 896, 925, 940, 1025, 1052, 1074, 1127, 1145, 1187, 1242, 1265, 1300, 1312, 1346, 1361, 1411, 1416, 1447, 1474, 1496, 1513, 1570, 1633, 1657, 1757, 1771, 2980, 3075, 3078, 3086, 3142, 3160, 3511, 3545, 3606, 3673, 3711
Zero-point energy: 480 kJ/mol
Entropy at 298.15 K (vibrations below 60 cm^-1 counted as 60): 455.9 J/(mol K)
Rotational constants (GHz): 3.013, 0.492, 0.485

22
NCCOC(=O)NCC(N)=O C5H11N3O3
H 1.427 -0.350 -1.613
H -0.734 2.117 1.622
O -0.971 -0.223 0.405
H 1.070 1.939 3.329
N 0.205 2.430 1.415
N 0.459 -0.320 -1.354
O -0.892 -2.525 -3.546
H 2.174 2.084 1.960
C 1.088 0.250 2.063
C -0.572 -0.462 -2.358
H 1.881 -0.252 2.612
C 1.179 1.748 2.254
N -1.703 -2.388 -1.431
O 1.282 -0.098 0.689
H 0.240 3.428 1.565
C -1.064 -1.898 -2.517
H 0.123 -0.130 2.391
C 0.161 -0.203 -0.046
H -0.174 -0.149 -3.318
H -1.775 -1.835 -0.592
H -1.995 -3.348 -1.443
H -1.407 0.183 -2.085

**COC[C@H](O)COC(F)(F)F, C5H9F3O3**

Harmonic vibrations (cm^-1): 17, 38, 85, 107, 133, 172, 204, 225, 255, 331, 385, 435, 441, 451, 486, 621, 630, 651, 686, 873, 900, 945, 997, 1068, 1088, 1128, 1158, 1177, 1194, 1194, 1227, 1251, 1267, 1291, 1303, 1317, 1382, 1410, 1442, 1451, 1483, 1502, 1510, 1521, 1526, 3004, 3009, 3058, 3068, 3077, 3085, 3143, 3147, 3790
Zero-point energy: 403 kJ/mol
Entropy at 298.15 K (vibrations below 60 cm^-1 counted as 60): 449.4 J/(mol K)
Rotational constants (GHz): 1.793, 0.558, 0.484

20
COC[C@H](O)COC(F)(F)F C5H9F3O3
H 1.328 -2.998 -1.409
H -0.250 -2.804 -2.206
H -1.172 1.206 1.776
H -0.677 -1.837 1.475
O -0.042 1.832 0.148
F -0.082 3.703 -0.923
F -1.336 3.513 0.819
C 0.344 -0.224 1.276
F -1.849 2.470 -0.983
H 1.101 0.270 1.885
C 1.018 -0.851 0.075
C 0.567 -2.278 -1.722
H -1.468 0.329 0.249
O 0.031 -1.595 -0.610
C -0.713 0.792 0.882
H 1.443 -0.080 -0.574
O -0.263 -1.213 2.081
C -0.816 2.855 -0.224
H 1.014 -1.576 -2.430
H 1.822 -1.513 0.415

**Cn1cccc1, C5H7N**

Harmonic vibrations (cm^-1): 76, 184, 354, 614, 625, 676, 698, 732, 834, 881, 888, 987, 1067, 1082, 1109, 1109, 1153, 1302, 1332, 1422, 1429, 1459, 1501, 1526, 1555, 1556, 3045, 3120, 3147, 3245, 3253, 3263, 3273
Zero-point energy: 290 kJ/mol
Entropy at 298.15 K (vibrations below 60 cm^-1 counted as 60): 314.3 J/(mol K)
Rotational constants (GHz): 8.766, 3.587, 2.588

13
Cn1cccc1 C5H7N
H 0.246 2.070 0.242
H -2.397 1.589 -0.122
C -0.267 1.139 0.075
C -1.719 -0.538 -0.285
H -0.099 -2.077 -0.285
H 2.363 0.706 -0.099
C -0.450 -1.064 -0.204
H -2.621 -1.096 -0.463
C -1.602 0.865 -0.107
C 1.844 -0.185 0.246
H 2.056 -0.331 1.305
N 0.428 -0.037 0.007
H 2.217 -1.041 -0.311

**CC(=O)CC#CCC(C)(C)C, C10H16O**

Harmonic vibrations (cm^-1): 24, 29, 56, 74, 121, 143, 196, 229, 266, 275, 290, 319, 329, 359, 377, 396, 403, 433, 475, 531, 592, 758, 773, 825, 860, 901, 934, 954, 954, 962, 1016, 1052, 1054, 1065, 1162, 1194, 1205, 1242, 1259, 1284, 1314, 1323, 1353, 1394, 1403, 1403, 1429, 1459, 1469, 1475, 1481, 1485, 1491, 1493, 1511, 1512, 1523, 1780, 2311, 3024, 3026, 3027, 3032, 3032, 3048, 3069, 3099, 3102, 3103, 3107, 3110, 3112, 3113, 3119, 3169
Zero-point energy: 618 kJ/mol
Entropy at 298.15 K (vibrations below 60 cm^-1 counted as 60): 482.9 J/(mol K)
Rotational constants (GHz): 2.250, 0.477, 0.445

27
CC(=O)CC#CCC(C)(C)C C10H16O
C 0.234 2.021 0.156
H -2.080 -1.264 1.241
H -0.543 0.693 -2.123
H -0.623 1.473 -3.723
H 1.179 -2.582 2.525
H 1.053 -0.862 -0.801
C 0.294 1.065 0.891
H 1.127 3.528 -0.998
H -0.366 0.019 2.577
C -0.555 2.822 -2.077
H -0.545 -2.425 2.879
H -1.444 -0.629 -0.277
H -0.000 -3.526 1.611
C 0.357 -0.105 1.766
C 0.074 -1.438 1.047
C 1.097 -1.661 -0.062
H -1.552 -2.375 -0.026
C -1.334 -1.424 0.460
C -0.183 1.521 -2.733
H -0.425 3.980 -0.299
H 0.906 -2.608 -0.568
H 1.346 -0.154 2.228
C 0.184 -2.558 2.078
H 0.902 1.422 -2.791
O -1.338 3.598 -2.572
C 0.127 3.159 -0.753
H 2.110 -1.692 0.343